# Reaction enthalpies from bond strengths (calculated, gas phase, 298.15 K, bond dissociation enthalpies in kcal/mol, machine-learned potential, ±0.6 kcal/mol)

CN(CBr)C(=O)Cc1ccc(C#N)cc1 + hydrogen peroxide (OO) → N#Cc1ccc(CO)cc1 + CN(CBr)C(=O)O: ΔH -64.6 kcal/mol
  broken: C-C in CN(CBr)C(=O)Cc1ccc(C#N)cc1 74.2, O-O in hydrogen peroxide (OO) 50.1
  formed: C-O in N#Cc1ccc(CO)cc1 80.1, C-O in CN(CBr)C(=O)O 108.8